## Geometry (calculated, isolated molecules, Å, at the energy minimum)

### CN[C@H]1CCC[C@H](CSc2cccnc2C=O)O[C@@H]2CCSC[C@@H]21, C18H26N2O2S2

50
C18H26N2O2S2
C 3.358 0.533 -4.044
H -3.487 -0.793 -0.985
O 2.783 -0.440 -3.612
H 4.129 0.465 -4.828
H -4.000 -3.426 0.204
C 2.834 4.534 -2.933
H 0.902 -2.350 0.912
H -2.911 -0.339 1.942
C -0.329 -0.220 2.155
H -1.389 -2.195 0.197
O 0.131 0.159 0.860
H 1.357 3.938 -1.518
H 0.394 -0.088 4.169
C -2.982 -0.197 -0.221
C -3.142 -4.026 0.534
H -1.870 0.870 -1.690
H -1.083 -1.917 3.182
H 0.178 -3.631 1.896
C 2.168 2.244 -2.590
C -2.956 -1.009 1.082
H -1.290 1.650 0.784
N 3.867 2.823 -4.224
C -0.718 -1.699 2.171
H 2.810 -0.374 3.664
N -2.327 -3.398 1.560
H 2.447 -0.457 1.937
C -0.705 1.019 0.101
C 2.054 -0.657 2.934
H 4.361 4.805 -4.435
H -1.089 -0.610 -1.205
H 0.862 2.479 0.039
H -0.378 2.672 -1.228
H -2.519 -4.225 -0.338
C 3.110 1.919 -3.590
C 0.766 0.117 3.163
C 2.050 3.603 -2.273
S 1.797 -2.433 3.126
H 2.750 5.585 -2.695
C -1.646 0.246 -0.821
H -3.921 -1.513 1.166
C 0.223 1.953 -0.670
H -3.607 0.686 -0.066
C 0.490 -2.590 1.895
H -1.198 0.390 2.410
H 0.966 1.189 3.088
S 1.240 0.980 -1.811
C 3.733 4.104 -3.903
C -1.843 -2.070 1.185
H -3.517 -4.979 0.902
H -2.854 -3.326 2.422

Rotational constants (GHz): 0.336, 0.105, 0.097

### CN[C@H]1CCC[C@@H](CSc2cccnc2C=O)O[C@H]2CCSC[C@H]12, C18H26N2O2S2

50
C18H26N2O2S2
C 2.148 -0.144 1.712
H 1.507 2.563 0.373
H -3.957 -1.278 -0.315
C -1.983 0.321 2.519
C -0.309 3.080 1.310
S 1.936 -2.880 1.630
C 0.522 -2.380 -3.843
H -0.931 0.209 -1.584
C -2.900 -1.546 1.537
O 0.304 0.905 0.558
C 0.450 2.285 0.258
H -0.416 0.033 -3.248
H 2.178 0.653 -0.274
H 3.058 -1.932 -0.289
C 0.582 1.632 -2.222
C 1.525 -1.312 2.454
C 1.471 0.110 0.361
H 0.047 -3.302 -4.173
H -1.078 2.549 -1.216
H 0.130 -1.559 -4.455
H 0.072 2.855 2.302
N -2.225 -0.997 2.543
C -2.386 1.152 1.460
H 1.668 1.559 -2.119
H -3.466 1.171 -0.387
S -2.112 2.893 1.324
H 0.073 -1.464 0.072
H 2.062 0.771 2.302
H 1.828 -0.822 -2.318
H 3.212 -0.340 1.566
H 1.914 -1.389 3.468
C 0.012 2.582 -1.169
H 0.416 2.093 -3.196
H -0.183 4.148 1.122
N 0.321 -2.225 -2.412
H 0.442 -1.205 2.513
C 1.040 -1.168 -0.354
C 2.044 -2.279 -0.078
C -3.127 0.559 0.438
C 0.840 -0.970 -1.863
H 1.833 -3.133 -0.717
C -1.269 0.755 3.752
H -1.145 -0.080 4.462
H 1.590 -2.466 -4.043
C -3.393 -0.801 0.473
O -0.870 1.868 4.000
C -0.055 0.225 -2.237
H -3.060 -2.615 1.594
H -0.665 -2.294 -2.191
H 0.306 3.609 -1.401

Rotational constants (GHz): 0.271, 0.189, 0.163

### N#CCc1cccc2ccccc12 (1-cyanomethylnaphthalene), C12H9N

22
C12H9N
C -0.193 0.765 1.925
C 1.518 -1.055 1.582
H -2.330 2.265 -0.252
H -2.067 1.336 -2.491
H 0.804 -1.759 -3.217
C 0.323 -1.074 -2.534
C -1.294 0.665 -2.140
C -0.931 0.707 -0.773
C 1.796 -0.922 3.010
H 1.468 -1.731 -0.875
C 0.081 -0.167 -0.295
C 0.695 -1.055 -1.213
H -0.968 -0.229 -4.047
H 1.236 -2.092 1.391
C -1.199 1.633 1.443
H 2.451 -0.877 1.043
N 2.011 -0.812 4.140
H -1.679 2.317 2.128
C -1.561 1.605 0.125
H 0.081 0.801 2.971
C -0.682 -0.205 -3.005
C 0.439 -0.117 1.086

Rotational constants (GHz): 1.652, 0.583, 0.432